# Enthalpies of isomers, computed (isolated molecules, 298.15 K, ±1.2 kJ/mol)

## C13H18ClN

isomer	enthalpy above the lowest of these (kJ/mol)
CN(C)[C@@H]1CC[C@@H](c2ccc(Cl)cc2)C1	0.0
CN(C)[C@@H]1CC[C@H](c2ccc(Cl)cc2)C1	1.6

## C14H13F3

isomer	enthalpy above the lowest of these (kJ/mol)
Cc1ccc([C@H]2C=C[C@@H](C(F)(F)F)C=C2)cc1	0.0
Cc1ccc([C@H]2C=C[C@H](C(F)(F)F)C=C2)cc1	1.9

## C7H9NO5

isomer	enthalpy above the lowest of these (kJ/mol)
CC(=O)O[C@@H]1COC(=O)[C@H]1C(N)=O	0.0
CC(=O)O[C@@H]1COC(=O)[C@@H]1C(N)=O	0.3

## C3H2N4O

isomer	enthalpy above the lowest of these (kJ/mol)
N#CCC(=O)N=[N+]=[N-]	0.0
N#COc1cn[nH]n1	46.8
N#COc1c[nH]nn1	60.5

## C7H10O2S

isomer	enthalpy above the lowest of these (kJ/mol)
C[S@@](=O)/C=C/C=C/C=C\O	0.0
C[S@@](=O)/C=C/C=C\C=C\O	1.6
C[S@@](=O)/C=C/C=C\C=C/O	5.3
C[S@@](=O)\C=C/C=C/C=C/O	8.4

## C14H16BrN5O3S

isomer	enthalpy above the lowest of these (kJ/mol)
NS(=O)(=O)[C@@H]1c2cnccc2CCCC[C@@H]1C(=O)n1nncc1Br	0.0
NS(=O)(=O)[C@@H]1c2cnccc2CCCC[C@H]1C(=O)n1nncc1Br	3.5

## C12H16F3N3O

isomer	enthalpy above the lowest of these (kJ/mol)
Nc1cc(O)cc(N[C@@H]2CC[C@@H](C(F)(F)F)CN2)c1	0.0
Nc1cc(O)cc(N[C@@H]2CC[C@H](C(F)(F)F)CN2)c1	2.1

## C2BrClN2O

isomer	enthalpy above the lowest of these (kJ/mol)
Clc1noc(Br)n1	0.0
Clc1nonc1Br	111.5